Computed reaction enthalpies from bond strengths (isolated molecules, 298.15 K, bond dissociation enthalpies in kcal/mol, machine-learned potential, ±0.6 kcal/mol)

CN(C)CC=CC(=O)CC=O + ClCl → Cl + CN(C)CC=CC(=O)C(Cl)C=O
Broken: H-C in CN(C)CC=CC(=O)CC=O 90.1, Cl-Cl in ClCl 57.8
Formed: H-Cl in Cl 103.0, C-Cl in CN(C)CC=CC(=O)C(Cl)C=O 69.8
ΔH = 147.9 - 172.8 = -24.9 kcal/mol